## Conformers, computed (gas phase, atoms numbered as in the SMILES, hydrogens last, machine-learned potential, ±0.1 kcal/mol)

### C[S@@](=O)/C=C/C=N\c1ccc(N)cc1

conformer,shape,ΔE (kcal/mol)
1,C1-S2-C4-C5 -118°; C4-C5-C6-N7 176°; C6-N7-C8-C9 -51°; C10-C11-N12-H23 157°,0.00
2,C1-S2-C4-C5 -120°; C4-C5-C6-N7 -174°; C6-N7-C8-C9 -134°; C10-C11-N12-H23 -157°,0.09
3,C1-S2-C4-C5 -117°; C4-C5-C6-N7 177°; C6-N7-C8-C9 132°; C10-C11-N12-H23 27°,0.12
4,C1-S2-C4-C5 117°; C4-C5-C6-N7 173°; C6-N7-C8-C9 131°; C10-C11-N12-H23 156°,1.73
5,C1-S2-C4-C5 -119°; C4-C5-C6-N7 -26°; C6-N7-C8-C9 -71°; C10-C11-N12-H23 -156°,1.96

### C[S@@](=O)/C=C\C=N\c1ccc(N)cc1

conformer,shape,ΔE (kcal/mol)
1,C1-S2-C4-C5 -124°; C4-C5-C6-N7 175°; C6-N7-C8-C9 -157°; C10-C11-N12-H23 -27°,0.00
2,C1-S2-C4-C5 -121°; C4-C5-C6-N7 -179°; C6-N7-C8-C9 -26°; C10-C11-N12-H23 157°,0.05
3,C1-S2-C4-C5 115°; C4-C5-C6-N7 -179°; C6-N7-C8-C9 31°; C10-C11-N12-H23 25°,0.61
4,C1-S2-C4-C5 95°; C4-C5-C6-N7 -20°; C6-N7-C8-C9 148°; C10-C11-N12-H23 26°,0.77
5,C1-S2-C4-C5 96°; C4-C5-C6-N7 -21°; C6-N7-C8-C9 147°; C10-C11-N12-H23 -157°,0.89

### C[S@@](=O)/C=C/C=N\c1ccc([N+](=O)[O-])cc1

conformer,shape,ΔE (kcal/mol)
1,C1-S2-C4-C5 -120°; C4-C5-C6-N7 -178°; C6-N7-C8-C9 -113°; C10-C11-N12-O13 -179°,0.00
2,C1-S2-C4-C5 -120°; C4-C5-C6-N7 -179°; C6-N7-C8-C9 78°; C10-C11-N12-O13 -179°,0.05
3,C1-S2-C4-C5 -119°; C4-C5-C6-N7 -178°; C6-N7-C8-C9 87°; C10-C11-N12-O13 180°,0.08
4,C1-S2-C4-C5 -118°; C4-C5-C6-N7 -177°; C6-N7-C8-C9 94°; C10-C11-N12-O13 0°,0.10
5,C1-S2-C4-C5 114°; C4-C5-C6-N7 176°; C6-N7-C8-C9 -100°; C10-C11-N12-O13 -179°,2.19

### C[S@@](=O)/C=C\C=N/c1ccc([N+](=O)[O-])cc1

conformer,shape,ΔE (kcal/mol)
1,C1-S2-C4-C5 -124°; C4-C5-C6-N7 177°; C6-N7-C8-C9 -78°; C10-C11-N12-O13 -180°,0.00
2,C1-S2-C4-C5 -119°; C4-C5-C6-N7 171°; C6-N7-C8-C9 114°; C10-C11-N12-O13 -179°,0.02
3,C1-S2-C4-C5 -124°; C4-C5-C6-N7 -180°; C6-N7-C8-C9 -93°; C10-C11-N12-O13 179°,0.06
4,C1-S2-C4-C5 -124°; C4-C5-C6-N7 -180°; C6-N7-C8-C9 79°; C10-C11-N12-O13 -1°,0.08
5,C1-S2-C4-C5 115°; C4-C5-C6-N7 -175°; C6-N7-C8-C9 -109°; C10-C11-N12-O13 0°,0.86

### C[S@@](=O)/C=C\C=N\c1ccc([N+](=O)[O-])cc1

conformer,shape,ΔE (kcal/mol)
1,C1-S2-C4-C5 -124°; C4-C5-C6-N7 176°; C6-N7-C8-C9 40°; C10-C11-N12-O13 179°,0.00
2,C1-S2-C4-C5 -120°; C4-C5-C6-N7 180°; C6-N7-C8-C9 141°; C10-C11-N12-O13 -1°,0.13
3,C1-S2-C4-C5 119°; C4-C5-C6-N7 -177°; C6-N7-C8-C9 138°; C10-C11-N12-O13 -1°,1.74
4,C1-S2-C4-C5 94°; C4-C5-C6-N7 -19°; C6-N7-C8-C9 -135°; C10-C11-N12-O13 -179°,1.98

### C[S@@](=O)/C=C/C=N/c1ccco1

conformer,shape,ΔE (kcal/mol)
1,C1-S2-C4-C5 -119°; C4-C5-C6-N7 -179°; C6-N7-C8-C9 180°,0.00
2,C1-S2-C4-C5 -119°; C4-C5-C6-N7 1°; C6-N7-C8-C9 -179°,1.17
3,C1-S2-C4-C5 118°; C4-C5-C6-N7 178°; C6-N7-C8-C9 -180°,1.36